Computed geometry of NC/C=C\C=C/CO, C6H11NO (gas phase, Å, at the energy minimum)

Rotational constants (GHz): 7.629, 0.659, 0.641

19
NC/C=C\C=C/CO C6H11NO
H 0.545 -0.165 1.545
H -3.495 0.163 0.126
C -2.124 -1.252 -0.417
C -1.158 -0.983 0.691
C 0.500 0.401 -0.554
H 3.793 -0.060 -0.079
H 2.258 0.947 1.432
C -0.026 -0.261 0.630
H -1.795 -0.783 -1.348
H 2.745 2.437 0.634
N -3.464 -0.841 0.007
H -0.075 0.304 -1.465
C 1.631 1.124 -0.620
H 1.909 1.557 -1.573
H -2.158 -2.328 -0.597
H -4.146 -1.076 -0.701
O 3.896 0.864 0.158
H -1.441 -1.414 1.644
C 2.605 1.367 0.488